**Conformers, computed (isolated molecules, atoms numbered as in the SMILES, hydrogens last, ±0.4 kJ/mol)**

NCCC(F)=C=O:

conformer: shape, energy above the lowest (kJ/mol)
1: H8-N1-C2-C3 -66°; N1-C2-C3-C4 64°; C2-C3-C4-F5 66°, 0.00
2: H8-N1-C2-C3 60°; N1-C2-C3-C4 64°; C2-C3-C4-F5 64°, 1.22
3: H8-N1-C2-C3 -173°; N1-C2-C3-C4 -176°; C2-C3-C4-F5 66°, 4.03
4: H8-N1-C2-C3 -61°; N1-C2-C3-C4 175°; C2-C3-C4-F5 -65°, 4.33
5: H8-N1-C2-C3 165°; N1-C2-C3-C4 -69°; C2-C3-C4-F5 -69°, 4.85

C=C/C=C/c1cccc(NC(C)=O)c1:

1: C1-C2-C3-C4 -180°; C3-C4-C5-C6 -178°; C8-C9-N10-C11 175°; C9-N10-C11-C12 -176°, 0.00
2: C1-C2-C3-C4 -180°; C3-C4-C5-C6 3°; C8-C9-N10-C11 176°; C9-N10-C11-C12 -177°, 1.44
3: C1-C2-C3-C4 -180°; C3-C4-C5-C6 3°; C8-C9-N10-C11 2°; C9-N10-C11-C12 179°, 1.81
4: C1-C2-C3-C4 179°; C3-C4-C5-C6 -6°; C8-C9-N10-C11 3°; C9-N10-C11-C12 176°, 1.92
5: C1-C2-C3-C4 180°; C3-C4-C5-C6 172°; C8-C9-N10-C11 -8°; C9-N10-C11-C12 -176°, 2.19